Computed reaction enthalpies from bond strengths (gas phase, 298.15 K, bond dissociation enthalpies in kcal/mol, machine-learned potential, ±0.5 kcal/mol)

N#CC1CCC(Cl)C1 + OO (hydrogen peroxide) -> O (water) + N#CC1CC(Cl)CC1O: ΔH -65.1 kcal/mol
  broken: H-C in N#CC1CCC(Cl)C1 98.2, O-O in OO (hydrogen peroxide) 50.1
  formed: H-O in O (water) 118.6, C-O in N#CC1CC(Cl)CC1O 94.8

C=CC1CC(C(C)(C)C)OC1=O + Br (hydrogen bromide) -> C=CBr + CC(C)(C)C1CCC(=O)O1: ΔH 7.5 kcal/mol
  broken: C-C in C=CC1CC(C(C)(C)C)OC1=O 95.1, Br-H in Br (hydrogen bromide) 87.2
  formed: C-Br in C=CBr 79.8, C-H in CC(C)(C)C1CCC(=O)O1 95.0

N#Cc1cc(CN)n[nH]1 + OO (hydrogen peroxide) -> N#CO + NCc1cc(O)[nH]n1: ΔH -44.9 kcal/mol
  broken: C-C in N#Cc1cc(CN)n[nH]1 138.0, O-O in OO (hydrogen peroxide) 50.1
  formed: C-O in N#CO 117.6, C-O in NCc1cc(O)[nH]n1 115.4